Computed enthalpies of isomers (isolated molecules, 298.15 K)

C7H15NO (±0.19 kcal/mol):

isomer	relative enthalpy (kcal/mol)
CO[C@@H]1CCC[C@@H](N)C1	0.0
CO[C@@H]1CCC[C@H](N)C1	0.0

C8H14F3N3 (±0.2 kcal/mol):

isomer	relative enthalpy (kcal/mol)
FC(F)(F)[C@@]12CNCC[C@@H]1CNCN2	0.0
FC(F)(F)[C@@]12CNCC[C@H]1CNCN2	4.2

C12H20BrN3O (±0.3 kcal/mol):

isomer	relative enthalpy (kcal/mol)
CC(C)[C@@H](C)N[C@@](Br)(CO)c1cnccc1N	0.0
CC(C)[C@@H](C)N[C@](Br)(CO)c1cnccc1N	1.8

C12H14O (±0.2 kcal/mol):

isomer	relative enthalpy (kcal/mol)
C=C(C)[C@@H](c1ccccc1)[C@H]1CO1	0.0
C=C(C)[C@@H](c1ccccc1)[C@@H]1CO1	0.3

C10H9BN2O2 (±0.7 kcal/mol):

isomer	relative enthalpy (kcal/mol)
OB(O)c1nccc(-c2ccccc2)n1	0.0
N#Cc1ccc([C@@H](C#N)CB(O)O)cc1	11.7
C=Cc1ccc2nc(B(O)O)cnc2c1	18.3
N#Cc1ccc(/N=C/C=C/B(O)O)cc1	27.8

C14H19F3 (±0.7 kcal/mol):

isomer	relative enthalpy (kcal/mol)
CC(C)(C)CCCc1ccc(C(F)(F)F)cc1	0.0
CC(C)c1cccc(C(F)(F)F)c1C(C)(C)C	19.6

C11H21NO2 (±0.6 kcal/mol):

isomer	relative enthalpy (kcal/mol)
CC(=O)CCN(C)C(=O)CC(C)(C)C	0.0
CC[C@@H]1CC[C@@H](C(C)C)[C@H]([N+](=O)[O-])C1	55.2

C8H10N2O (±0.5 kcal/mol):

isomer	relative enthalpy (kcal/mol)
OCc1cnc(C2CC2)cn1	0.0
c1cnnc(OCC2CC2)c1	23.6